Enthalpies of isomers (calculated, isolated molecules, 298.15 K)

C8H8BN5O4 (±0.012 eV):

isomer,ΔH relative to the lowest isomer listed (eV)
C=Cc1nn(B(O)O)cc1/N=N/c1cc(O)no1,0.000
C=Cc1nn(B(O)O)cc1/N=N\c1cc(O)no1,0.556

C11H22BNO2S (±0.03 eV):

isomer,ΔH relative to the lowest isomer listed (eV)
CC[C@H]1C[C@H]2[C@H](B(O)O)CCCC[C@@]2(N)S1,0.000
CC(C)N1C[C@H]2CCCS[C@@H]2C[C@H]1B(O)O,0.439

C8H11N3O4S (±0.03 eV):

isomer,ΔH relative to the lowest isomer listed (eV)
CN(CC(=O)O)c1ccc(S(N)(=O)=O)cn1,0.000
CC(=O)Oc1nc(CN)cc(S(C)(=O)=O)n1,0.405
N#C[C@H]1C[C@](CO)(S(N)(=O)=O)C[C@]1(O)C#N,0.817
O=C[C@H]1CC[C@@H](S(=O)(=O)Nc2nnco2)C1,1.557
NCc1cccc(S(=O)(=O)NC[N+](=O)[O-])c1,3.166
NCCNS(=O)(=O)c1cccc([N+](=O)[O-])c1,3.242
CN(C)c1cc([N+](=O)[O-])nc(S(C)(=O)=O)c1,3.663
CO/N=C\CS(=O)(=O)[C@H]1CCc2nonc21,5.022

C7H9NO2 (±0.02 eV):

isomer,ΔH relative to the lowest isomer listed (eV)
CC(=O)CO/C=C/CC#N,0.000
OCN(O)c1ccccc1,0.404

C6H7NOS (±0.018 eV):

isomer,ΔH relative to the lowest isomer listed (eV)
Cc1ccc(C(N)=O)s1,0.000
CC(=O)c1ccc(S)[nH]1,0.484
NCc1ccc(C=O)s1,0.991
Nc1ccc([C@H]2CO2)s1,2.107

C14H15N7O2 (±0.014 eV):

isomer,ΔH relative to the lowest isomer listed (eV)
Nc1ccc(/C=N/c2nnn[nH]2)c2c(CCO)cc(NO)cc12,0.000
Nc1ccc(/C=N\c2nnn[nH]2)c2c(CCO)cc(NO)cc12,0.194

C8H12O2 (±0.009 eV):

isomer,ΔH relative to the lowest isomer listed (eV)
C=C[C@H]1CC[C@@H](OC)C1=O,0.000
C=C[C@H]1CC[C@H](OC)C1=O,0.002

C7H9NO2 (±0.02 eV):

isomer,ΔH relative to the lowest isomer listed (eV)
CC[C@H]1C[C@@H](C#N)C(=O)O1,0.000
CCc1coc(C(C)=O)n1,0.364
CC(=O)O/C=C\CCC#N,0.496
C=C[C@H](CC(C)=O)N=C=O,0.640
CCCC(=O)C(=O)CC#N,0.648
C#C[C@H]1CCN(C(=O)O)C1,1.004
C#CCCC(O)(O)CC#N,1.702
C#CCC(=O)N(C)CC=O,2.078